Distorted molecules: computed positions (Å) and forces (eV/Å, ±0.009); atoms in the order of the SMILES, hydrogens last

CP(C)C/C(=N\O)c1ccc([N+](=O)[O-])cc1

Energy above the relaxed shape: 0.55 eV

29
positions, forces
C 1.52 1.97 -2.30 -0.62 1.18 0.18
P 1.62 0.25 -1.79 0.66 -0.35 0.33
C 3.45 0.02 -1.95 0.30 -1.33 -0.60
C 1.62 0.47 0.06 -0.96 -0.73 -0.03
C 0.27 0.89 0.60 1.23 -0.50 -0.76
N 0.01 2.11 0.84 -1.53 0.41 0.77
O 1.05 2.98 0.64 0.74 0.28 -0.20
C -0.79 -0.11 0.82 -0.70 0.15 0.20
C -1.87 0.18 1.66 1.01 2.32 0.51
C -2.85 -0.72 1.92 -2.15 0.90 1.49
C -2.77 -1.92 1.32 -0.06 -3.24 -1.04
N -3.85 -2.97 1.56 -0.31 6.15 2.44
O -4.77 -2.53 2.29 0.38 -1.16 -0.57
O -3.76 -4.00 1.05 0.08 -4.18 -1.75
C -1.72 -2.31 0.47 -1.10 -0.29 -0.14
C -0.77 -1.36 0.21 1.37 -0.12 -0.29
H 0.52 2.39 -2.10 0.38 -0.27 0.07
H 2.26 2.62 -1.83 -0.03 -0.16 0.08
H 1.65 2.04 -3.36 0.14 -0.11 -0.65
H 3.77 -0.97 -1.54 -0.40 0.94 -0.20
H 4.04 0.81 -1.51 -0.04 0.21 0.26
H 3.71 -0.02 -3.02 -0.19 0.08 0.37
H 2.36 1.18 0.36 0.42 0.23 0.12
H 1.85 -0.53 0.44 0.18 0.13 0.17
H 0.69 3.82 0.96 -0.07 -0.16 -0.05
H -1.92 1.17 2.14 0.14 -0.70 -0.38
H -3.74 -0.47 2.57 1.25 -0.41 -0.85
H -1.76 -3.30 -0.03 0.14 0.81 0.55
H 0.06 -1.59 -0.45 -0.24 -0.07 -0.03

Bond to hydrogen, length, relaxed length, force on H away from its neighbour:
C1–H17 1.10 1.09 -0.43
C1–H18 1.09 1.09 -0.08
C1–H19 1.07 1.09 0.65
C3–H20 1.12 1.09 -1.02
C3–H21 1.08 1.09 0.24
C3–H22 1.10 1.09 -0.41
C4–H23 1.07 1.09 0.48
C4–H24 1.09 1.09 -0.02
O7–H25 0.97 0.95 -0.13
C9–H26 1.10 1.07 -0.80
C10–H27 1.13 1.07 -1.56
C15–H28 1.11 1.07 -0.98
C16–H29 1.09 1.08 -0.15

Clc1ccc(-c2ccc(C3CCC3)cc2)cc1

Energy above the relaxed shape: 9.21 eV

32
positions, forces
Cl 2.81 -3.31 -5.67 1.72 -2.05 -3.53
C 2.28 -2.70 -4.31 -3.77 4.43 5.40
C 1.30 -3.39 -3.42 2.70 1.04 -2.34
C 0.83 -2.61 -2.35 -3.39 -13.60 -1.98
C 1.13 -1.44 -2.12 -6.48 5.66 11.63
C 0.36 -0.68 -0.85 3.76 -4.26 0.39
C 0.12 0.63 -0.84 -3.11 1.63 -0.39
C -0.68 1.19 0.33 2.63 6.69 -12.66
C -0.51 0.54 1.34 -1.81 -3.65 13.11
C -1.10 1.15 2.70 0.40 4.06 -4.68
C -2.54 1.69 2.75 -2.23 -0.42 -5.15
C -2.17 2.83 3.52 2.99 1.40 2.16
C -0.58 2.73 3.03 -8.81 -8.09 4.60
C -0.01 -0.77 1.53 -0.06 -2.03 -0.75
C 0.43 -1.45 0.44 -0.84 2.15 -2.30
C 1.71 -0.65 -2.84 10.80 5.46 -11.58
C 2.45 -1.24 -4.04 -1.24 -2.82 0.88
H 1.10 -4.47 -3.71 -0.14 1.59 0.96
H 0.14 -3.24 -1.73 0.51 1.15 -0.06
H 0.20 1.19 -1.81 -0.05 -0.31 1.02
H -0.92 2.33 0.04 -0.07 -2.67 1.68
H -1.00 0.56 3.48 1.11 -2.69 3.43
H -3.37 1.06 3.10 0.50 0.06 -0.24
H -2.89 2.13 1.58 0.96 -1.54 3.06
H -2.60 3.77 3.44 -1.14 1.79 -1.08
H -2.30 2.69 4.59 0.67 -0.56 0.28
H 0.00 2.81 3.77 4.59 0.75 4.60
H -0.48 3.19 2.24 1.58 5.04 -8.35
H -0.18 -1.40 2.43 0.37 1.24 -0.10
H 0.79 -2.46 0.44 -0.03 -0.27 0.09
H 2.23 0.29 -2.75 -1.17 0.80 1.05
H 3.19 -0.74 -4.71 -0.93 0.01 0.86

Bond to hydrogen, length, relaxed length, force on H away from its neighbour:
C3–H18 1.14 1.08 -1.73
C4–H19 1.12 1.08 -0.99
C7–H20 1.12 1.08 -1.04
C8–H21 1.20 1.09 -2.93
C10–H22 0.98 1.09 4.45
C11–H23 1.10 1.09 -0.49
C11–H24 1.30 1.10 -3.54
C12–H25 1.04 1.09 2.18
C12–H26 1.09 1.10 0.27
C13–H27 0.94 1.09 6.49
C13–H28 0.92 1.08 9.87
C14–H29 1.11 1.08 -0.84
C15–H30 1.07 1.08 0.24
C16–H31 1.08 1.08 0.22
C17–H32 1.12 1.08 -1.13

COCC(=O)/C=C\[C@H](O)Cc1ccccc1

Energy above the relaxed shape: 10.62 eV

32
positions, forces
C -3.18 0.24 3.84 1.45 -2.12 -9.45
O -3.14 -1.09 3.37 -1.51 0.68 1.44
C -1.86 -1.51 3.18 -2.67 -3.11 -5.75
C -1.30 -1.05 1.63 -13.40 -1.66 6.59
O -0.21 -0.93 1.64 13.73 1.43 -2.33
C -2.41 -0.64 0.79 21.73 9.02 -6.38
C -1.95 0.17 -0.29 -2.73 -2.54 -0.55
C -0.53 0.62 -0.77 -0.67 -5.79 7.85
O -0.84 1.68 -1.44 4.02 4.38 -4.36
C 0.28 -0.68 -1.38 -8.53 8.21 -9.02
C 1.43 -0.13 -1.81 9.96 2.66 -1.62
C 1.86 0.47 -3.07 -1.77 -1.01 -1.57
C 3.27 0.88 -3.44 -9.79 -1.23 -2.68
C 4.07 0.92 -2.47 10.19 3.00 1.07
C 3.94 0.52 -1.23 -4.88 -3.52 5.45
C 2.56 -0.10 -0.88 2.48 1.39 -0.43
H -2.87 0.85 2.96 0.33 0.20 0.92
H -4.07 0.53 4.02 -6.80 1.49 1.22
H -2.68 0.35 4.61 5.27 1.12 6.97
H -1.16 -1.41 3.88 2.71 1.46 2.90
H -2.01 -2.60 3.12 0.50 0.09 -0.24
H -3.17 -0.93 0.89 -18.83 -6.92 2.52
H -2.75 0.33 -1.12 1.38 0.29 1.54
H 0.08 0.74 0.26 -0.96 0.54 -2.23
H 0.11 1.99 -1.78 -2.93 -0.24 0.53
H 0.29 -1.37 -0.79 0.10 -7.37 6.45
H -0.53 -0.84 -2.37 2.33 -0.34 2.49
H 0.96 0.43 -3.84 2.26 0.33 1.07
H 3.42 1.28 -4.39 0.28 0.32 -1.23
H 5.15 1.36 -2.72 -2.22 -0.93 0.45
H 4.72 0.54 -0.44 -0.90 0.04 -1.03
H 2.47 -0.49 0.14 -0.15 0.11 -0.58

Bond to hydrogen, length, relaxed length, force on H away from its neighbour:
C1–H17 1.11 1.10 -0.53
C1–H18 0.95 1.08 7.03
C1–H19 0.92 1.09 8.79
C3–H20 0.99 1.10 4.09
C3–H21 1.10 1.09 -0.14
C6–H22 0.82 1.07 20.22
C7–H23 1.16 1.09 -2.01
C8–H24 1.20 1.10 -2.34
O9–H25 1.06 0.96 -2.88
C10–H26 0.91 1.09 9.79
C10–H27 1.29 1.09 -3.33
C12–H28 1.19 1.08 -2.42
C13–H29 1.04 1.08 1.29
C14–H30 1.19 1.08 -2.45
C15–H31 1.11 1.08 -1.36
C16–H32 1.10 1.08 -0.57

CC(=O)OC=C=CCC(=O)O

Energy above the relaxed shape: 0.29 eV

19
positions, forces
C -0.05 2.96 3.15 -0.01 0.01 0.01
C -0.57 2.67 1.78 0.13 -0.10 0.22
O -1.12 3.45 1.05 -0.02 0.04 -0.02
O -0.33 1.37 1.45 -0.61 0.45 -1.14
C -0.79 1.03 0.14 2.72 -5.89 2.81
C -0.60 -0.27 -0.18 -0.64 2.68 0.12
C -0.45 -1.50 -0.61 -0.01 0.02 0.02
C 0.77 -1.99 -1.32 0.05 0.01 0.00
C 0.43 -2.75 -2.58 0.00 -0.01 -0.02
O -0.67 -3.11 -2.90 -0.02 0.00 0.00
O 1.53 -3.00 -3.31 -0.01 0.01 0.02
H -0.53 2.30 3.87 0.00 0.00 0.00
H -0.25 3.99 3.40 0.01 0.01 0.02
H 1.02 2.76 3.19 0.00 0.01 0.00
H -1.21 1.74 -0.41 -1.61 2.78 -2.09
H -1.24 -2.22 -0.44 0.00 -0.01 0.03
H 1.44 -1.16 -1.57 0.00 0.00 0.00
H 1.34 -2.67 -0.69 0.01 -0.01 0.01
H 1.24 -3.51 -4.08 0.00 0.00 0.00

Bond to hydrogen, length, relaxed length, force on H away from its neighbour:
C1–H12 1.09 1.09 0.00
C1–H13 1.08 1.08 0.01
C1–H14 1.09 1.09 0.00
C5–H15 0.99 1.07 3.83
C7–H16 1.08 1.08 0.01
C8–H17 1.10 1.10 0.00
C8–H18 1.09 1.09 0.02
O11–H19 0.97 0.97 0.00

COc1ccc(COC(=S)CCF)cc1

Energy above the relaxed shape: 0.16 eV

28
positions, forces
C -0.97 3.95 -3.39 0.01 0.00 0.03
O -0.89 3.78 -1.98 0.00 -0.01 -0.02
C -0.35 2.62 -1.54 0.02 0.00 0.02
C -0.26 2.49 -0.15 -0.02 0.01 -0.01
C 0.28 1.34 0.40 0.00 -0.01 0.00
C 0.74 0.30 -0.41 0.01 -0.01 0.03
C 1.31 -0.94 0.19 0.00 -0.02 -0.01
O 0.24 -1.64 0.86 -0.01 0.03 0.00
C 0.53 -2.77 1.49 0.02 0.00 0.01
S 2.00 -3.49 1.53 0.00 0.00 0.01
C -0.69 -3.32 2.18 -0.10 0.01 0.05
C -0.51 -3.31 3.68 -1.90 -0.84 1.11
F -0.38 -2.00 4.13 -0.05 -0.13 -0.02
C 0.64 0.44 -1.79 0.00 -0.01 0.01
C 0.11 1.60 -2.36 -0.01 0.03 -0.05
H 0.02 3.94 -3.84 0.00 0.00 -0.01
H -1.59 3.18 -3.84 -0.01 -0.01 0.00
H -1.43 4.92 -3.54 0.00 0.01 0.00
H -0.62 3.30 0.47 0.01 0.00 0.00
H 0.34 1.25 1.48 0.00 0.00 0.00
H 2.08 -0.73 0.94 -0.01 0.01 0.00
H 1.74 -1.60 -0.56 0.00 0.00 0.01
H -1.56 -2.72 1.91 0.00 -0.01 -0.01
H -0.84 -4.34 1.86 0.00 -0.02 0.00
H -1.47 -3.78 4.22 2.11 1.01 -1.20
H 0.39 -3.85 3.97 -0.08 -0.03 0.06
H 0.99 -0.35 -2.43 0.00 0.00 0.00
H 0.06 1.68 -3.44 0.00 0.00 0.02

Bond to hydrogen, length, relaxed length, force on H away from its neighbour:
C1–H16 1.09 1.09 0.00
C1–H17 1.09 1.09 0.01
C1–H18 1.08 1.08 0.01
C4–H19 1.08 1.08 0.00
C5–H20 1.09 1.09 0.00
C7–H21 1.10 1.10 -0.01
C7–H22 1.09 1.09 -0.01
C11–H23 1.09 1.09 0.00
C11–H24 1.08 1.08 0.02
C12–H25 1.20 1.10 -2.63
C12–H26 1.09 1.09 -0.04
C14–H27 1.08 1.08 0.00
C15–H28 1.08 1.08 -0.02

COC(=O)[C@H]1C(=O)NC(=O)[C@@H]1c1ccco1

Energy above the relaxed shape: 8.36 eV

25
positions, forces
C 2.20 -1.80 2.63 8.78 -4.00 8.88
O 2.06 -1.59 1.38 -5.60 2.19 -3.29
C 0.68 -1.29 1.40 7.64 1.18 -15.69
O -0.17 -1.28 2.07 -8.58 -0.64 11.48
C 0.20 -0.97 -0.10 0.59 4.20 -0.75
C -0.25 -2.14 -0.80 -6.34 1.61 -2.85
O 0.26 -3.15 -0.92 3.31 -4.98 -0.01
N -1.59 -1.93 -1.50 4.04 4.38 4.58
C -2.02 -0.44 -1.17 3.48 -7.68 -0.76
O -3.00 -0.11 -1.64 -5.14 3.60 -2.05
C -1.13 0.07 -0.14 3.92 0.62 -1.02
C -0.72 1.51 -0.54 0.86 -2.65 -1.78
C -1.04 2.67 0.04 5.44 -0.65 -6.98
C -0.34 3.62 -0.80 0.90 5.09 -0.89
C 0.25 3.16 -1.93 -5.85 -5.89 10.87
O 0.11 1.65 -1.83 -2.65 1.66 3.84
H 2.08 -1.00 3.47 -0.66 -1.27 -2.00
H 1.91 -2.93 3.01 0.17 2.91 -0.80
H 3.48 -1.87 2.60 -2.96 -0.20 1.16
H 1.01 -0.54 -0.84 -1.29 -0.53 1.69
H -1.87 -2.60 -2.16 -0.64 -0.47 -0.96
H -1.71 -0.01 0.75 0.01 0.44 0.97
H -1.58 2.88 0.79 -3.64 1.20 5.32
H -0.21 4.78 -0.60 -0.72 -2.53 -0.21
H 0.67 3.21 -2.74 4.94 2.40 -8.77

Bond to hydrogen, length, relaxed length, force on H away from its neighbour:
C1–H17 1.17 1.09 -2.24
C1–H18 1.23 1.08 -2.97
C1–H19 1.28 1.08 -2.97
C5–H20 1.18 1.10 -2.14
N8–H21 0.98 1.01 1.15
C11–H22 1.07 1.09 0.77
C13–H23 0.95 1.07 6.55
C14–H24 1.18 1.07 -2.59
C15–H25 0.91 1.08 10.18

C#C/C=C/N[C@H](C=C)C(=O)O

Energy above the relaxed shape: 0.52 eV

20
positions, forces
C -4.50 0.60 -0.08 0.01 0.00 0.00
C -3.30 0.47 -0.05 -0.05 0.00 0.00
C -1.88 0.36 -0.02 0.02 0.03 -0.02
C -1.27 -0.75 0.46 0.02 -0.12 0.04
N 0.08 -0.96 0.52 -0.17 0.08 -0.10
C 1.00 0.14 0.40 0.46 -0.64 0.45
C 1.38 0.49 -1.02 0.13 -0.03 0.17
C 0.95 -0.19 -2.08 0.00 -0.01 -0.04
C 2.26 -0.30 1.24 -1.92 10.18 -5.86
O 2.42 -1.25 1.77 1.55 -8.34 4.77
O 3.15 0.78 1.17 -0.26 -1.29 0.48
H -5.56 0.70 -0.11 0.01 0.00 0.00
H -1.31 1.18 -0.43 0.01 0.00 0.00
H -1.87 -1.57 0.81 -0.02 0.00 0.00
H 0.40 -1.70 1.12 -0.11 -0.04 -0.01
H 0.59 1.04 0.87 0.13 -0.06 0.09
H 2.03 1.35 -1.14 -0.02 -0.03 0.01
H 1.24 0.10 -3.08 -0.02 0.00 0.02
H 0.29 -1.04 -1.97 0.00 -0.01 0.00
H 3.91 0.48 1.68 0.23 0.27 -0.01

Bond to hydrogen, length, relaxed length, force on H away from its neighbour:
C1–H12 1.07 1.07 -0.01
C3–H13 1.08 1.08 0.01
C4–H14 1.07 1.07 0.01
N5–H15 1.00 1.00 -0.01
C6–H16 1.09 1.09 -0.06
C7–H17 1.08 1.08 -0.04
C8–H18 1.08 1.08 -0.02
C8–H19 1.08 1.08 0.01
O11–H20 0.96 0.96 0.09